Calculated reaction thermochemistry (isolated molecules, 298.15 K, ±3 kJ/mol)

reaction: ΔH (kJ/mol), Gibbs energy of reaction (kJ/mol)
C=Cc1ccnc(CC)n1 + O = CCc1nccc(C(C)O)n1: -47.6, 0.0
O=C(CCCO)CC1CCC1 + [H][H] = CCCCCC(=O)CCCO: -137.0, -105.8